Calculated positions (Å) and forces (eV/Å, ±0.009), a distorted molecule. Atoms in the order of the SMILES, hydrogens last

## CC(=O)OC=C=CS(C)(=O)=O

Energy above the relaxed shape: 1.414 eV

atom x y z Fx Fy Fz
C1 -2.274 0.405 2.651 -0.026 -0.011 0.000
C2 -1.133 0.343 1.686 0.013 0.011 0.022
O3 -0.858 -0.572 0.963 -0.017 -0.017 -0.015
O4 -0.425 1.506 1.726 -0.043 0.007 0.041
C5 0.644 1.673 0.873 0.023 0.059 -0.028
C6 1.263 0.760 0.170 0.060 -0.066 -0.055
C7 1.910 -0.010 -0.660 0.201 -0.205 0.039
S8 1.277 -0.231 -2.298 11.851 -14.548 3.915
C9 0.314 -1.701 -2.127 0.300 -0.159 0.104
O10 0.495 0.720 -2.563 -12.332 15.167 -4.291
O11 2.397 -0.516 -3.145 0.050 -0.147 0.164
H12 -2.772 -0.557 2.682 0.012 0.018 -0.001
H13 -2.973 1.175 2.329 -0.001 -0.004 0.002
H14 -1.911 0.680 3.638 0.005 -0.006 0.003
H15 0.962 2.704 0.851 -0.012 -0.016 0.009
H16 2.796 -0.579 -0.416 0.012 0.021 0.103
H17 -0.122 -1.891 -3.106 0.001 -0.013 -0.014
H18 0.970 -2.517 -1.838 -0.095 -0.077 -0.005
H19 -0.453 -1.524 -1.379 -0.002 -0.017 0.009